Distorted molecules, calculated positions (Å), displacements from the relaxed shape (Å), forces (eV/Å, ±0.009) and work on the way back, half of force times distance (eV). Atoms in the order of the SMILES, hydrogens last

C[S@](=O)[C@H]1C[C@H]2CCC[C@@H]1C2:

C1: at (2.914, -1.136, -1.358); moved by (-0.011, 0.017, 0.006); force (0.831, -1.330, -0.321); work (0.017)
S2: at (1.472, -1.711, -0.480); moved by (0.000, 0.039, 0.009); force (-0.455, -0.884, -0.448); work (0.019)
O3: at (0.486, -2.076, -1.554); moved by (0.006, -0.009, -0.005); force (0.435, 0.338, 0.556); work (0.002)
C4: at (1.025, -0.131, 0.289); moved by (-0.020, 0.036, 0.004); force (1.398, -1.573, 0.265); work (0.042)
C5: at (0.593, 0.906, -0.668); moved by (0.049, -0.029, 0.006); force (-3.026, 0.577, -1.092); work (0.086)
C6: at (-0.627, 1.586, 0.088); moved by (0.001, -0.019, 0.005); force (0.913, 1.781, -0.167); work (0.017)
C7: at (-1.960, 1.041, -0.320); moved by (0.018, 0.025, 0.010); force (-1.031, -0.685, -0.752); work (0.022)
C8: at (-1.954, -0.500, -0.216); moved by (0.012, 0.012, 0.032); force (-1.889, -0.180, -2.412); work (0.051)
C9: at (-1.310, -1.018, 1.005); moved by (-0.024, 0.020, -0.015); force (0.875, -0.434, 0.940); work (0.022)
C10: at (-0.031, -0.264, 1.381); moved by (-0.014, 0.000, -0.015); force (-0.152, 0.344, -0.225); work (-0.003)
C11: at (-0.357, 1.204, 1.550); moved by (0.006, -0.016, 0.008); force (-0.430, 0.232, -0.440); work (0.005)
H12: at (2.637, -0.364, -2.035); moved by (0.014, -0.007, 0.005); force (-0.182, 0.783, -0.410); work (0.005)
H13: at (3.706, -0.862, -0.674); moved by (0.032, -0.054, -0.020); force (0.014, 0.356, 0.242); work (0.012)
H14: at (3.324, -1.981, -1.959); moved by (0.015, 0.016, -0.027); force (-0.594, 0.424, 0.469); work (0.007)
H15: at (1.995, 0.130, 0.755); moved by (0.010, -0.004, -0.001); force (-0.437, 0.027, 0.005); work (0.002)
H16: at (1.334, 1.618, -0.874); moved by (-0.004, -0.033, 0.006); force (1.088, 0.956, -0.233); work (0.019)
H17: at (0.211, 0.518, -1.655); moved by (-0.010, 0.011, -0.030); force (0.537, 0.068, 0.954); work (0.017)
H18: at (-0.641, 2.704, -0.063); moved by (-0.011, 0.020, 0.005); force (0.204, -1.037, 0.134); work (0.011)
H19: at (-2.228, 1.318, -1.369); moved by (0.001, -0.006, -0.022); force (0.281, -0.106, 0.742); work (0.008)
H20: at (-2.743, 1.468, 0.326); moved by (0.005, 0.038, -0.002); force (0.238, -0.078, -0.126); work (0.001)
H21: at (-3.028, -0.907, -0.310); moved by (-0.043, -0.011, -0.009); force (1.497, 0.629, 0.186); work (0.036)
H22: at (-1.425, -0.906, -1.127); moved by (0.010, 0.009, -0.018); force (-0.445, 0.358, 1.010); work (0.010)
H23: at (-1.105, -2.068, 0.890); moved by (-0.043, 0.031, -0.002); force (0.251, -0.530, -0.193); work (0.013)
H24: at (-1.956, -0.982, 1.870); moved by (0.010, -0.023, -0.003); force (-0.361, 0.305, 0.315); work (0.006)
H25: at (0.398, -0.663, 2.269); moved by (-0.017, 0.028, -0.032); force (0.347, -0.580, 0.718); work (0.023)
H26: at (0.479, 1.757, 1.949); moved by (-0.007, -0.018, 0.001); force (0.396, 0.174, 0.140); work (0.003)
H27: at (-1.207, 1.373, 2.196); moved by (0.019, -0.018, 0.010); force (-0.299, 0.066, 0.143); work (0.003)

Sum of the work: 0.454 eV. Energy above the relaxed shape: 0.453 eV

C#CC[C@H]1N[C@@H]1F:

C1: at (-1.195, -2.137, 0.092); moved by (0.000, 0.000, 0.000); force (0.299, 13.160, -0.371); work (0.000)
C2: at (-1.188, -0.571, 0.038); moved by (0.002, 0.361, -0.012); force (-2.089, -45.729, 0.879); work (8.261)
C3: at (-1.131, 0.527, 0.022); moved by (0.000, 0.000, 0.000); force (1.357, 29.726, -0.441); work (0.000)
C4: at (0.283, 1.065, 0.061); moved by (0.000, 0.000, 0.000); force (1.127, 1.184, 0.094); work (0.000)
N5: at (1.319, 0.433, 0.905); moved by (0.000, 0.000, 0.000); force (-0.167, 0.080, -0.158); work (0.000)
C6: at (1.409, 0.333, -0.521); moved by (0.000, 0.000, 0.000); force (0.065, -0.056, 0.007); work (0.000)
F7: at (2.435, 1.023, -1.085); moved by (0.000, 0.000, 0.000); force (-0.089, 0.010, 0.016); work (0.000)
H8: at (-1.225, -3.198, 0.122); moved by (0.000, 0.000, 0.000); force (-0.082, -0.198, -0.030); work (0.000)
H9: at (-1.630, 0.896, -0.875); moved by (0.000, 0.000, 0.000); force (-0.152, 0.959, -0.361); work (0.000)
H10: at (-1.685, 0.918, 0.878); moved by (0.000, 0.000, 0.000); force (-0.207, 0.963, 0.323); work (0.000)
H11: at (0.355, 2.144, 0.063); moved by (0.000, 0.000, 0.000); force (0.002, 0.022, 0.015); work (0.000)
H12: at (0.989, -0.447, 1.290); moved by (0.000, 0.000, 0.000); force (-0.035, -0.106, -0.007); work (0.000)
H13: at (1.266, -0.625, -1.002); moved by (0.000, 0.000, 0.000); force (-0.029, -0.017, 0.034); work (0.000)

Sum of the work: 8.261 eV. Energy above the relaxed shape: 7.662 eV